# Enthalpies of isomers (calculated, gas phase, 298.15 K)

## C8H12F3OP (±2 kJ/mol)

isomer,relative enthalpy (kJ/mol)
C=CO[C@H](/C=C/C(F)(F)F)P(C)C,12
CP(C)[C@H]1C[C@@H]1/C=C\OC(F)(F)F,0

## C10H13N3O4S (±1.2 kJ/mol)

isomer,relative enthalpy (kJ/mol)
COC(=O)[C@H]1CC[C@H](Sc2cc(C(=O)O)n[nH]2)N1,8
COC(=O)[C@H]1CC[C@@H](Sc2cc(C(=O)O)n[nH]2)N1,0

## C9H14F3NS2 (±1 kJ/mol)

isomer,relative enthalpy (kJ/mol)
FC(F)(F)N1[C@H](S)C[C@@H]2CCCCS[C@H]21,17
FC(F)(F)N1[C@H]2SCCCC[C@@H]2C[C@H]1S,12
FC(F)(F)N1[C@H](S)C[C@H]2CCCCS[C@H]21,0
FC(F)(F)N1[C@H]2SCCCC[C@H]2C[C@H]1S,0